Conformers, computed (isolated molecules, atoms numbered as in the SMILES, hydrogens last, ±0.004 eV)

COC(=O)c1cccc(OC(=O)[C@]2(OC)CC[C@H]2N)c1

| conformer | shape | relative energy (eV) |
| --- | --- | --- |
| 1 | C1-O2-C3-O4 0°; O2-C3-C5-C6 178°; C8-C9-O10-C11 120°; C9-O10-C11-O12 -1°; O10-C11-C13-O14 -34° | 0.000 |
| 2 | C1-O2-C3-O4 0°; O2-C3-C5-C6 179°; C8-C9-O10-C11 -94°; C9-O10-C11-O12 0°; O10-C11-C13-O14 172° | 0.007 |
| 3 | C1-O2-C3-O4 0°; O2-C3-C5-C6 0°; C8-C9-O10-C11 78°; C9-O10-C11-O12 -1°; O10-C11-C13-O14 -28° | 0.062 |
| 4 | C1-O2-C3-O4 0°; O2-C3-C5-C6 -179°; C8-C9-O10-C11 65°; C9-O10-C11-O12 1°; O10-C11-C13-O14 38° | 0.101 |
| 5 | C1-O2-C3-O4 0°; O2-C3-C5-C6 180°; C8-C9-O10-C11 119°; C9-O10-C11-O12 -2°; O10-C11-C13-O14 -35° | 0.109 |

COC(=O)c1cccc(OC(=O)[C@]2(OC)CC[C@@H]2N)c1

| conformer | shape | relative energy (eV) |
| --- | --- | --- |
| 1 | C1-O2-C3-O4 0°; O2-C3-C5-C6 1°; C8-C9-O10-C11 -61°; C9-O10-C11-O12 1°; O10-C11-C13-O14 -24° | 0.000 |
| 2 | C1-O2-C3-O4 0°; O2-C3-C5-C6 -179°; C8-C9-O10-C11 -127°; C9-O10-C11-O12 -1°; O10-C11-C13-O14 168° | 0.036 |
| 3 | C1-O2-C3-O4 0°; O2-C3-C5-C6 -1°; C8-C9-O10-C11 103°; C9-O10-C11-O12 -12°; O10-C11-C13-O14 156° | 0.101 |
| 4 | C1-O2-C3-O4 0°; O2-C3-C5-C6 0°; C8-C9-O10-C11 119°; C9-O10-C11-O12 -2°; O10-C11-C13-O14 91° | 0.147 |
| 5 | C1-O2-C3-O4 0°; O2-C3-C5-C6 -180°; C8-C9-O10-C11 -122°; C9-O10-C11-O12 1°; O10-C11-C13-O14 85° | 0.150 |

COC(=O)c1cccc(O[C@](C)(Br)c2cocn2)c1

| conformer | shape | relative energy (eV) |
| --- | --- | --- |
| 1 | C1-O2-C3-O4 0°; O2-C3-C5-C6 179°; C8-C9-O10-C11 93°; C9-O10-C11-C12 -168°; O10-C11-C14-C15 110° | 0.000 |
| 2 | C1-O2-C3-O4 0°; O2-C3-C5-C6 1°; C8-C9-O10-C11 159°; C9-O10-C11-C12 -167°; O10-C11-C14-C15 129° | 0.011 |
| 3 | C1-O2-C3-O4 0°; O2-C3-C5-C6 -177°; C8-C9-O10-C11 -30°; C9-O10-C11-C12 -163°; O10-C11-C14-C15 133° | 0.039 |
| 4 | C1-O2-C3-O4 0°; O2-C3-C5-C6 -1°; C8-C9-O10-C11 -25°; C9-O10-C11-C12 -166°; O10-C11-C14-C15 135° | 0.044 |
| 5 | C1-O2-C3-O4 0°; O2-C3-C5-C6 -5°; C8-C9-O10-C11 -156°; C9-O10-C11-C12 47°; O10-C11-C14-C15 7° | 0.081 |

COC(=O)c1cccc(OC(F)(F)F)c1

| conformer | shape | relative energy (eV) |
| --- | --- | --- |
| 1 | C1-O2-C3-O4 1°; O2-C3-C5-C6 -179°; C8-C9-O10-C11 -91°; C9-O10-C11-F12 -61° | 0.000 |
| 2 | C1-O2-C3-O4 0°; O2-C3-C5-C6 179°; C8-C9-O10-C11 -179°; C9-O10-C11-F12 -180° | 0.015 |
| 3 | C1-O2-C3-O4 0°; O2-C3-C5-C6 0°; C8-C9-O10-C11 180°; C9-O10-C11-F12 61° | 0.017 |
| 4 | C1-O2-C3-O4 0°; O2-C3-C5-C6 180°; C8-C9-O10-C11 -1°; C9-O10-C11-F12 -60° | 0.020 |
| 5 | C1-O2-C3-O4 0°; O2-C3-C5-C6 0°; C8-C9-O10-C11 1°; C9-O10-C11-F12 180° | 0.023 |

COC(=O)c1cccc(SC)c1OC(F)(F)F

| conformer | shape | relative energy (eV) |
| --- | --- | --- |
| 1 | C1-O2-C3-O4 4°; O2-C3-C5-C6 -145°; C8-C9-S10-C11 120°; C9-C12-O13-C14 -101°; C12-O13-C14-F15 57° | 0.000 |
| 2 | C1-O2-C3-O4 0°; O2-C3-C5-C6 38°; C8-C9-S10-C11 120°; C9-C12-O13-C14 -100°; C12-O13-C14-F15 56° | 0.028 |
| 3 | C1-O2-C3-O4 4°; O2-C3-C5-C6 -148°; C8-C9-S10-C11 -66°; C9-C12-O13-C14 -98°; C12-O13-C14-F15 178° | 0.034 |

COC(=O)c1cccc2c(N[C@H]3SCC[C@H]4NC[C@H]43)nccc12

| conformer | shape | relative energy (eV) |
| --- | --- | --- |
| 1 | C1-O2-C3-O4 1°; O2-C3-C5-C6 21°; C9-C10-N11-C12 176°; C10-N11-C12-S13 159° | 0.000 |
| 2 | C1-O2-C3-O4 1°; O2-C3-C5-C6 21°; C9-C10-N11-C12 172°; C10-N11-C12-S13 158° | 0.026 |
| 3 | C1-O2-C3-O4 1°; O2-C3-C5-C6 -152°; C9-C10-N11-C12 176°; C10-N11-C12-S13 159° | 0.044 |
| 4 | C1-O2-C3-O4 0°; O2-C3-C5-C6 -152°; C9-C10-N11-C12 -168°; C10-N11-C12-S13 149° | 0.096 |